**Calculated geometry (isolated molecules, Å, at the energy minimum)**

**CC(=O)CC(=O)/C=C\O, C6H8O3**

Rotational constants (GHz): 3.274, 0.935, 0.841

17
CC(=O)CC(=O)/C=C\O C6H8O3
C 0.7852 0.3503 -1.4855
H 2.3646 1.3668 -2.5052
H -1.2013 -1.4109 -1.0628
H -2.0858 -0.4292 0.1527
C -0.3273 0.4947 -0.5784
H 0.2045 -1.4215 2.9495
H 0.5245 2.5923 -0.7814
O -0.6295 1.5839 -0.0742
H 1.0402 -0.6180 -1.8840
H -1.5188 -1.1208 2.6255
C -0.3525 -1.4897 0.8892
C 1.5233 1.4361 -1.8285
O 0.3345 -2.4489 0.6264
C -1.1093 -0.7466 -0.2072
C -0.5002 -0.9398 2.2797
H -0.3537 0.1404 2.2736
O 1.3016 2.6610 -1.3894

**CC(=O)C/C(O)=C\C(=O)CB(O)O, C7H11BO5**

Rotational constants (GHz): 1.699, 0.320, 0.282

24
CC(=O)C/C(O)=C\C(=O)CB(O)O C7H11BO5
C 1.7964 1.9131 -1.1379
B 2.5803 1.2400 -2.3426
C -2.1058 -3.0336 1.3252
O -2.2261 1.3186 1.4441
H -1.9107 -3.2487 0.2743
H -2.8524 0.6327 1.7491
O 2.9302 2.0345 -3.3928
H 1.1841 2.7497 -1.4689
O 1.4475 -0.1888 -0.0832
C -0.2404 1.4396 0.2719
O -3.2925 -1.0364 1.8202
H -0.4033 -0.8382 2.2356
H 3.4309 1.5419 -4.0471
H -0.4907 2.4775 0.1059
O 2.9270 -0.0687 -2.3347
C 1.0090 0.9485 -0.2855
H -3.0173 -3.5296 1.6416
C -0.9664 -0.7527 1.2984
H -1.2513 -3.4048 1.8907
C -1.1346 0.7062 0.9760
C -2.2342 -1.5511 1.5031
H -0.3286 -1.2225 0.5549
H 2.5624 2.3420 -0.4800
H 2.5864 -0.4694 -1.5181

**CC(=O)C/C(O)=C/C(=O)CC(F)F, C8H10F2O3**

Rotational constants (GHz): 2.051, 0.291, 0.279

23
CC(=O)C/C(O)=C/C(=O)CC(F)F C8H10F2O3
F -2.8624 -3.5876 2.3738
H -2.5642 -1.7032 2.9525
C -0.7987 -0.8493 1.0690
H 2.3799 2.5899 -0.2711
C -1.2297 -2.2753 1.3246
O 2.6035 0.2672 -2.3713
C -0.3935 -0.4647 -0.2542
O 0.0763 1.7341 0.4494
H -0.2453 1.2894 1.2812
H 2.6100 3.2602 -1.8748
C 0.0267 0.8096 -0.4963
C 2.7785 2.3738 -1.2614
C 2.0449 1.2142 -1.8716
H 0.1720 2.2907 -1.9941
H 0.1381 0.6127 -2.6106
H -1.3190 -2.8477 0.4038
O -0.7983 -0.0539 2.0216
H 3.8407 2.1584 -1.2141
F -3.5320 -1.8550 1.2225
C -2.5505 -2.3070 2.0490
C 0.5145 1.2689 -1.8318
H -0.4108 -1.1806 -1.0591
H -0.4809 -2.7447 1.9632

**CC(=O)C/C(O)=C\C(=O)CC(F)F, C8H10F2O3**

Rotational constants (GHz): 1.881, 0.295, 0.270

23
CC(=O)C/C(O)=C\C(=O)CC(F)F C8H10F2O3
C -0.4491 0.9741 -1.0593
C 0.4584 -2.4528 1.7294
F 0.5852 -3.2455 3.9309
H -2.0377 3.1774 -1.1298
C -0.3779 2.1488 -2.0047
H 1.3187 -2.0016 -0.7501
C 0.3977 -2.1168 3.1933
H -1.4921 0.6419 -1.0418
O -0.7679 -0.4646 1.3039
C -1.0494 3.4021 -1.5284
H -0.4624 3.8257 -0.7125
C 0.6495 -1.2073 -0.4511
O 0.1763 2.1009 -3.0897
H -0.2399 -3.2683 1.5319
C 0.0492 -1.2679 0.8680
O 1.0288 -0.2871 -2.5351
H -1.1171 4.1195 -2.3396
H -0.5355 -1.6525 3.4974
F 1.4130 -1.2671 3.5076
H 1.4608 -2.8028 1.4883
C 0.4358 -0.2111 -1.3435
H 0.8386 0.5383 -3.0262
H -0.2829 1.3166 -0.0387

**CC(=O)C/C(O)=C/C(=O)CC1CCC1, C11H16O3**

Rotational constants (GHz): 1.711, 0.248, 0.242

30
CC(=O)C/C(O)=C/C(=O)CC1CCC1 C11H16O3
C -0.8175 0.0563 -1.1163
H 2.5504 0.5090 1.7130
H 4.2680 -0.1526 -0.2843
H 4.5428 -1.9059 -0.3063
H -2.7736 0.9613 -2.6556
C 4.0192 -1.0978 0.2003
H -4.0569 0.1119 -1.7483
C 4.1514 -0.9819 1.7350
H -4.0972 1.2886 0.8964
O -2.6558 -0.6569 0.1753
O -0.2572 -1.3117 0.7062
C -4.4590 2.0184 0.1738
H 2.2152 -2.2738 0.5163
C -2.1499 0.0149 -0.8533
H -1.8742 -1.0710 0.6326
H 2.0432 -0.9472 2.5926
C -3.5407 2.0742 -1.0141
H -4.5420 3.0026 0.6230
C 0.1211 -0.6509 -0.2708
H 4.3058 -1.9585 2.1908
H -5.4427 1.6800 -0.1555
C -3.1711 0.7430 -1.6690
H 1.8460 0.4873 -0.7405
C 2.4918 -1.2266 0.3919
O -3.1012 3.1101 -1.4556
C 1.5861 -0.5691 -0.6204
H -0.4605 0.6262 -1.9593
H 1.7107 -1.0205 -1.6105
C 2.6623 -0.5747 1.7814
H 4.8856 -0.2847 2.1312

**CC(=O)C/C(O)=C/C(=O)CCc1ccccc1, C14H16O3**

Rotational constants (GHz): 0.615, 0.360, 0.263

33
CC(=O)C/C(O)=C/C(=O)CCc1ccccc1 C14H16O3
H 3.6053 -0.6969 1.4162
C 2.6826 -0.1256 1.3103
C -3.4874 0.3309 -0.6805
H -4.0506 -0.2916 1.2725
H -0.7556 -1.5813 1.1377
H 1.4446 -1.7847 1.9580
H -1.7992 1.5926 -0.9847
H -2.6717 1.1436 -2.4716
C 2.2429 -0.1129 -0.1294
H 0.9760 -0.1208 -3.8000
H 1.7109 1.9627 -0.1283
C -0.8173 -0.5695 1.5047
C 1.7444 1.0517 -0.7120
H -1.2307 1.6300 2.1654
C -1.9673 0.1388 1.3303
H -1.5986 -0.0187 -1.6369
H 1.9566 -0.7010 3.2631
O -2.1008 1.3902 1.7444
C 0.3302 0.0399 2.1295
H 1.8565 -2.2001 -2.7841
C 1.8193 -1.2879 -2.2050
C 2.2746 -1.2815 -0.8917
H 0.9125 1.9639 -2.4660
H 2.8808 0.8918 1.6456
H 2.6642 -2.1927 -0.4540
C -2.3198 0.7895 -1.5080
C 1.2914 1.0510 -2.0277
O 0.3025 1.2073 2.5506
C 1.3254 -0.1193 -2.7772
C -3.1747 -0.3878 0.6333
H -3.0280 -1.4428 0.3978
C 1.6156 -0.7428 2.2283
O -4.6348 0.4738 -1.0305